Calculated forces (eV/Å, ±0.009) and positions (Å), distorted molecules. Atoms in the order of the SMILES, hydrogens last

C[S@@](=O)[C@@H]1CC[C@@H](O)C1=O

Energy above the relaxed shape: 2.555 eV

| atom | Fx (eV/Å) | Fy (eV/Å) | Fz (eV/Å) | x (Å) | y (Å) | z (Å) |
| --- | --- | --- | --- | --- | --- | --- |
| C1 | 4.013 | 1.475 | -6.174 | -0.998 | -2.923 | -0.038 |
| S2 | 1.235 | 3.927 | 1.193 | -1.597 | -1.369 | -0.648 |
| O3 | 0.041 | -1.246 | -1.056 | -2.287 | -0.667 | 0.509 |
| C4 | 0.036 | -3.134 | -4.634 | 0.116 | -0.350 | -0.587 |
| C5 | 1.050 | -0.650 | 1.946 | 0.675 | -0.206 | 0.724 |
| C6 | 1.583 | -0.860 | 1.952 | 1.200 | 1.238 | 0.870 |
| C7 | -1.640 | -1.268 | -1.868 | 0.200 | 2.002 | 0.122 |
| O8 | 1.411 | 0.881 | 2.555 | 0.499 | 3.253 | -0.336 |
| C9 | 1.842 | -1.757 | 10.145 | -0.049 | 1.026 | -1.124 |
| O10 | -3.164 | 3.256 | -9.653 | -0.441 | 1.358 | -2.106 |
| H11 | -2.387 | 0.407 | 2.403 | -0.165 | -3.253 | -0.898 |
| H12 | 1.593 | 0.168 | 3.985 | -0.594 | -2.736 | 0.846 |
| H13 | -3.415 | -3.312 | 0.286 | -1.898 | -3.321 | -0.126 |
| H14 | -0.949 | 1.015 | 1.640 | 0.754 | -0.939 | -1.392 |
| H15 | 0.665 | 0.261 | 0.030 | 1.365 | -1.009 | 0.953 |
| H16 | -1.340 | 0.052 | 1.018 | -0.086 | -0.362 | 1.436 |
| H17 | 0.067 | -0.190 | -2.150 | 1.323 | 1.486 | 2.000 |
| H18 | 0.188 | 0.518 | 0.641 | 2.134 | 1.241 | 0.292 |
| H19 | 0.169 | 0.390 | -0.076 | -0.775 | 1.911 | 0.648 |
| H20 | -1.001 | 0.064 | -2.183 | 0.173 | 3.377 | -1.189 |

CS(=O)(=O)[C@@H]1CC[C@H](B(O)O)C1=O

Energy above the relaxed shape: 0.764 eV

| atom | Fx (eV/Å) | Fy (eV/Å) | Fz (eV/Å) | x (Å) | y (Å) | z (Å) |
| --- | --- | --- | --- | --- | --- | --- |
| C1 | -2.169 | 0.023 | -1.094 | 2.784 | -1.370 | 0.966 |
| S2 | 2.970 | 4.224 | 1.510 | 1.173 | -0.804 | 1.510 |
| O3 | -0.132 | -1.063 | -1.258 | 1.299 | -0.242 | 2.852 |
| O4 | -2.250 | -2.537 | -0.508 | 0.217 | -1.781 | 1.232 |
| C5 | 0.006 | 0.286 | 0.290 | 0.817 | 0.607 | 0.454 |
| C6 | 0.926 | -1.925 | -2.529 | -0.508 | 1.325 | 0.928 |
| C7 | 3.273 | 2.765 | -0.225 | -1.135 | 1.724 | -0.437 |
| C8 | -0.143 | -1.075 | 1.328 | -0.789 | 0.639 | -1.449 |
| B9 | 1.210 | 1.606 | -1.872 | -1.941 | -0.496 | -1.290 |
| O10 | -2.738 | -1.335 | -0.205 | -2.951 | -0.279 | -2.150 |
| O11 | 0.526 | -1.891 | 2.163 | -1.932 | -1.564 | -0.548 |
| C12 | -2.252 | 1.950 | 1.051 | 0.578 | 0.136 | -0.997 |
| O13 | 1.678 | -1.354 | -1.291 | 1.365 | -0.452 | -1.646 |
| H14 | 0.550 | -1.296 | 0.802 | 2.916 | -2.230 | 1.547 |
| H15 | 0.063 | 0.072 | 0.300 | 2.705 | -1.606 | -0.101 |
| H16 | 1.046 | 1.033 | 0.349 | 3.481 | -0.618 | 1.162 |
| H17 | -0.609 | -0.464 | 0.151 | 1.707 | 1.279 | 0.452 |
| H18 | -0.376 | -0.205 | 0.624 | -1.131 | 0.558 | 1.349 |
| H19 | 0.011 | 1.017 | 0.793 | -0.298 | 2.094 | 1.610 |
| H20 | -1.914 | 0.037 | 0.029 | -2.127 | 2.019 | -0.338 |
| H21 | -0.789 | -1.572 | 0.572 | -0.604 | 2.714 | -0.777 |
| H22 | -0.056 | 0.099 | -0.264 | -0.755 | 0.962 | -2.475 |
| H23 | 1.713 | 1.540 | -0.250 | -3.689 | -0.967 | -2.040 |
| H24 | -0.542 | 0.067 | -0.469 | -1.184 | -1.701 | 0.074 |

OCC[C@@H](Cl)CCl

Energy above the relaxed shape: 1.996 eV

| atom | Fx (eV/Å) | Fy (eV/Å) | Fz (eV/Å) | x (Å) | y (Å) | z (Å) |
| --- | --- | --- | --- | --- | --- | --- |
| O1 | 3.330 | -0.565 | -0.493 | 1.021 | -1.160 | 1.682 |
| C2 | -7.549 | -5.777 | 0.464 | 0.117 | -0.172 | 1.721 |
| C3 | 1.711 | 1.973 | -1.464 | -0.128 | 0.530 | 0.496 |
| C4 | -0.027 | -0.271 | 0.233 | -0.104 | -0.245 | -0.806 |
| Cl5 | 0.039 | 0.016 | 0.037 | -1.635 | -1.173 | -0.999 |
| C6 | 0.030 | 0.071 | 0.103 | 0.002 | 0.635 | -2.035 |
| Cl7 | -0.002 | -0.007 | -0.028 | 1.589 | 1.453 | -2.084 |
| H8 | -0.326 | 0.436 | 0.025 | 1.001 | -1.767 | 2.423 |
| H9 | 0.672 | 1.479 | 1.651 | -0.170 | 0.264 | 2.617 |
| H10 | 1.916 | 1.999 | 0.265 | -1.048 | -0.984 | 1.714 |
| H11 | 0.135 | 0.843 | -1.165 | 0.770 | 1.147 | 0.528 |
| H12 | 0.080 | -0.188 | 0.390 | -0.996 | 1.192 | 0.507 |
| H13 | 0.010 | 0.005 | -0.021 | 0.691 | -0.985 | -0.796 |
| H14 | -0.012 | 0.010 | -0.012 | -0.763 | 1.406 | -2.027 |
| H15 | -0.008 | -0.024 | 0.017 | -0.080 | 0.046 | -2.941 |

CC(=O)O[SiH2]Cc1ccc(N)cc1

Energy above the relaxed shape: 3.600 eV

| atom | Fx (eV/Å) | Fy (eV/Å) | Fz (eV/Å) | x (Å) | y (Å) | z (Å) |
| --- | --- | --- | --- | --- | --- | --- |
| C1 | 3.034 | 2.769 | 1.268 | -2.975 | 0.162 | 1.583 |
| C2 | -0.015 | -3.854 | 2.861 | -2.625 | -0.120 | 0.185 |
| O3 | -0.987 | 3.398 | -3.764 | -2.895 | 0.509 | -0.748 |
| O4 | 1.709 | -1.445 | -0.810 | -2.027 | -1.293 | 0.083 |
| Si5 | -1.616 | -0.340 | 3.107 | -1.420 | -1.868 | -1.452 |
| C6 | -3.421 | 6.541 | 1.616 | -0.204 | -0.815 | -2.136 |
| C7 | 2.902 | -6.653 | -4.207 | 0.588 | -0.131 | -1.021 |
| C8 | -0.617 | 2.378 | 2.914 | 1.789 | -0.788 | -0.699 |
| C9 | 2.297 | -13.548 | -8.242 | 2.593 | -0.160 | 0.391 |
| C10 | -2.544 | 7.541 | 2.137 | 2.273 | 0.908 | 0.899 |
| N11 | 0.290 | 3.466 | 3.450 | 3.065 | 1.366 | 1.872 |
| C12 | -0.444 | 1.020 | 0.598 | 1.145 | 1.592 | 0.419 |
| C13 | -2.522 | 6.057 | 3.227 | 0.350 | 1.059 | -0.598 |
| H14 | -0.536 | 0.051 | 0.379 | -3.513 | 1.096 | 1.577 |
| H15 | -0.663 | -0.956 | -0.082 | -3.329 | -0.574 | 2.256 |
| H16 | -1.745 | -0.399 | -0.750 | -1.931 | 0.441 | 2.056 |
| H17 | 0.295 | -0.983 | 0.406 | -0.728 | -3.069 | -1.116 |
| H18 | -1.097 | -0.283 | -1.287 | -2.642 | -2.168 | -2.067 |
| H19 | 0.937 | -1.684 | 0.900 | -0.793 | 0.074 | -2.662 |
| H20 | 3.048 | -2.132 | -3.321 | 0.254 | -1.243 | -2.890 |
| H21 | 0.830 | -0.367 | 0.075 | 1.898 | -1.763 | -1.122 |
| H22 | -0.834 | 1.522 | 0.633 | 3.488 | -0.838 | 0.547 |
| H23 | -1.325 | 0.593 | -0.080 | 3.146 | 2.355 | 2.024 |
| H24 | 1.838 | -1.994 | -0.575 | 4.015 | 1.193 | 1.938 |
| H25 | -0.112 | -0.285 | -0.579 | 0.913 | 2.530 | 0.940 |
| H26 | 1.297 | -0.412 | 0.126 | -0.612 | 1.582 | -0.864 |

C#C[C@H]1CC[C@@H](S)CC1

Energy above the relaxed shape: 2.443 eV

| atom | Fx (eV/Å) | Fy (eV/Å) | Fz (eV/Å) | x (Å) | y (Å) | z (Å) |
| --- | --- | --- | --- | --- | --- | --- |
| C1 | 1.098 | -0.122 | -9.691 | -0.170 | -1.443 | 2.652 |
| C2 | -0.714 | 0.737 | 8.201 | -0.029 | -1.526 | 1.368 |
| C3 | -4.376 | -4.357 | -1.727 | 0.099 | -1.411 | -0.037 |
| C4 | 6.878 | 1.708 | -0.331 | -1.244 | -0.732 | -0.651 |
| C5 | 1.081 | 0.328 | 0.322 | -1.206 | 0.732 | -0.322 |
| C6 | -1.712 | -2.062 | -2.678 | 0.114 | 1.470 | -0.711 |
| S7 | 0.056 | -1.308 | 1.775 | 0.092 | 3.272 | -0.436 |
| C8 | 3.339 | 5.542 | -1.540 | 1.260 | 0.635 | -0.163 |
| C9 | 0.507 | -0.334 | -2.800 | 1.311 | -0.768 | -0.503 |
| H10 | -0.379 | -0.421 | 3.183 | -0.296 | -1.602 | 3.627 |
| H11 | 0.458 | 2.425 | 0.555 | 0.020 | -2.564 | -0.406 |
| H12 | 0.343 | 0.219 | -1.678 | -1.185 | -0.950 | -1.678 |
| H13 | -4.722 | -2.617 | 2.349 | -2.118 | -1.070 | -0.408 |
| H14 | -1.438 | 1.468 | -1.561 | -2.095 | 1.122 | -0.680 |
| H15 | 0.473 | -0.089 | 1.357 | -1.417 | 0.850 | 0.715 |
| H16 | 0.041 | 0.833 | 1.060 | 0.148 | 1.289 | -1.840 |
| H17 | 0.129 | 0.536 | -1.429 | -0.037 | 3.071 | 0.954 |
| H18 | -1.996 | -1.719 | 0.487 | 2.254 | 1.255 | -0.512 |
| H19 | 0.060 | -0.474 | 2.321 | 1.276 | 0.906 | 0.840 |
| H20 | 1.093 | -0.461 | 0.513 | 2.150 | -1.243 | -0.076 |
| H21 | -0.219 | 0.170 | 1.313 | 1.413 | -0.895 | -1.634 |

O=S(=O)(OCS)c1ccccc1

Energy above the relaxed shape: 1.322 eV

| atom | Fx (eV/Å) | Fy (eV/Å) | Fz (eV/Å) | x (Å) | y (Å) | z (Å) |
| --- | --- | --- | --- | --- | --- | --- |
| O1 | -1.204 | -1.064 | 2.295 | 2.356 | 1.349 | -1.067 |
| S2 | 1.682 | 1.082 | 1.108 | 1.605 | 0.778 | 0.045 |
| O3 | -0.456 | 0.585 | -2.536 | 2.185 | 0.132 | 1.231 |
| O4 | 2.031 | 1.030 | -4.526 | 0.758 | 1.987 | 0.681 |
| C5 | -2.632 | 0.681 | 2.437 | 0.117 | 1.827 | 1.829 |
| S6 | -1.120 | 2.606 | 1.165 | 1.049 | 2.336 | 3.230 |
| C7 | 0.413 | -1.248 | -0.479 | 0.319 | -0.188 | -0.570 |
| C8 | 0.665 | -0.012 | 2.029 | 0.015 | -1.370 | 0.084 |
| C9 | -2.366 | -4.552 | 1.275 | -1.013 | -2.105 | -0.413 |
| C10 | 2.759 | 2.188 | 1.003 | -1.741 | -1.828 | -1.554 |
| C11 | 0.972 | -0.541 | 0.951 | -1.358 | -0.684 | -2.235 |
| C12 | -0.686 | 2.228 | -0.717 | -0.278 | 0.089 | -1.786 |
| H13 | 1.171 | -1.077 | 0.009 | -0.803 | 2.506 | 1.818 |
| H14 | -0.708 | -0.896 | 0.281 | -0.157 | 0.809 | 1.955 |
| H15 | 1.521 | -2.042 | -0.011 | 1.834 | 1.356 | 3.306 |
| H16 | -0.510 | 0.461 | -1.270 | 0.531 | -1.675 | 1.036 |
| H17 | 1.391 | 2.408 | -0.625 | -1.393 | -3.127 | 0.080 |
| H18 | -1.866 | -1.261 | -0.895 | -2.423 | -2.514 | -1.881 |
| H19 | -0.723 | 0.935 | -1.857 | -1.852 | -0.513 | -3.122 |
| H20 | -0.334 | -1.508 | 0.366 | 0.001 | 1.067 | -2.283 |